A relaxed molecule, calculated positions (Å). Atoms in the order of the SMILES, hydrogens last

FC(F)(F)c1ccc(/C=C\C=C/S)cc1

atom x y z
F1 3.126 -1.218 3.372
C2 2.096 -0.378 3.541
F3 1.537 -0.666 4.719
F4 2.621 0.852 3.645
C5 1.119 -0.468 2.409
C6 -0.244 -0.585 2.650
C7 -1.126 -0.650 1.580
C8 -0.669 -0.577 0.261
C9 -1.642 -0.650 -0.835
C10 -1.593 -0.002 -2.015
C11 -0.623 0.996 -2.416
C12 -0.519 1.486 -3.665
S13 -1.453 0.878 -5.019
C14 0.711 -0.478 0.039
C15 1.597 -0.421 1.103
H16 -0.612 -0.636 3.664
H17 -2.187 -0.748 1.767
H18 -2.502 -1.283 -0.648
H19 -2.394 -0.198 -2.720
H20 0.036 1.408 -1.665
H21 0.194 2.264 -3.892
H22 -1.224 1.918 -5.824
H23 1.090 -0.482 -0.973
H24 2.661 -0.357 0.921

Bonds of each atom but hydrogen, with their lengths:
F1: C2 1.340
C2: F1 1.340, F3 1.335, F4 1.341, C5 1.498
F3: C2 1.335
F4: C2 1.341
C5: C2 1.498, C6 1.389, C15 1.392
C6: C5 1.389, C7 1.388, H16 1.080
C7: C6 1.388, C8 1.398, H17 1.082
C8: C7 1.398, C9 1.467, C14 1.401
C9: C8 1.467, C10 1.347, H18 1.084
C10: C9 1.347, C11 1.448, H19 1.085
C11: C10 1.448, C12 1.346, H20 1.081
C12: C11 1.346, S13 1.754, H21 1.079
S13: C12 1.754, H22 1.335
C14: C8 1.401, C15 1.386, H23 1.081
C15: C5 1.392, C14 1.386, H24 1.081

Angles: F1–C2–F3 107°, F1–C2–F4 106°, F1–C2–C5 112°, F3–C2–F4 107°, F3–C2–C5 112°, F4–C2–C5 112°, C2–C5–C6 121°, C2–C5–C15 119°, C6–C5–C15 120°, C5–C6–C7 120°, C6–C7–C8 121°, C7–C8–C9 119°, C7–C8–C14 118°, C9–C8–C14 123°, C8–C9–C10 127°, C9–C10–C11 127°, C10–C11–C12 124°, C11–C12–S13 123°, C8–C14–C15 121°, C5–C15–C14 120°

C9=C10 Z: C8 and C11 on the same side
C11=C12 Z: C10 and S13 on the same side